**Proton affinities (computed, isolated molecules, 298.15 K, ±0.4 kcal/mol)**

CC(O)C=CC#N:

ion formed        atom  proton affinity (kcal/mol)
CC(O)C=CC#[NH+]   N     195.6
CC([OH2+])C=CC#N  O     186.1

CC(O)C=CC=O:

ion formed       atom  proton affinity (kcal/mol)
CC(O)C=CC=[OH+]  O     205.6

CC=CC(O)Cc1ccccc1:

ion formed              atom  proton affinity (kcal/mol)
CC=CC([OH2+])Cc1ccccc1  O     201.9

CC=CC(O)Cl:

ion formed       atom  proton affinity (kcal/mol)
CC=CC([OH2+])Cl  O     181.9

CCC(O)C=Cc1ccncc1:

ion formed              atom  proton affinity (kcal/mol)
CCC(O)C=Cc1cc[nH+]cc1   N     230.7
CCC([OH2+])C=Cc1ccncc1  O     192.6